# Bonds broken and formed (calculated, gas phase, 298.15 K, bond dissociation enthalpies in kcal/mol, ±0.4 kcal/mol)

CC(=N)O + [H][H] -> O + CC=N
Broken: O-C in CC(=N)O 107.8, H-H in [H][H] 104.1
Formed: O-H in O 118.6, C-H in CC=N 94.9
ΔH = 211.9 - 213.5 = -1.6 kcal/mol

CC(=N)OC(F)(F)F + ClCl -> N=C(CCl)OC(F)(F)F + Cl
Broken: C-H in CC(=N)OC(F)(F)F 95.9, Cl-Cl in ClCl 57.8
Formed: C-Cl in N=C(CCl)OC(F)(F)F 75.5, H-Cl in Cl 103.0
ΔH = 153.7 - 178.5 = -24.8 kcal/mol

CC(=N)S + OO -> N=C(S)CO + O
Broken: C-H in CC(=N)S 94.9, O-O in OO 50.1
Formed: C-O in N=C(S)CO 88.8, H-O in O 118.6
ΔH = 145.0 - 207.4 = -62.4 kcal/mol